## Reaction thermochemistry (calculated, isolated molecules, 298.15 K, ±0.5 kcal/mol)

reaction: ΔH (kcal/mol); Gibbs energy of reaction (kcal/mol)
- OCC1C=CC2=CC=CC21 + bromine (BrBr) = OCC1C=CC2(Br)C(Br)C=CC12: -30.2; -19.1
- OCC1C=CC2=CC=CC21 + hydrogen chloride (Cl) = OCC1CC(Cl)C2=CC=CC21: -11.9; -1.8
- OCC1C=CC2=CC=CC21 = O=CC1C=CC2=CC=CC21 + hydrogen ([H][H]): 17.9; 8.7
- OCC1C=CC2=CC=CC21 + chlorine (ClCl) = OC(Cl)C1C=CC2=CC=CC21 + hydrogen chloride (Cl): -34.7; -33.6
- OCC1C=CC2=CC=CC21 + hydrogen bromide (Br) = OCC1C(Br)CC2=CC=CC21: -15.2; -5.0
- OCC1C=CC2=CC=CC21 + hydrogen chloride (Cl) = OCC1C=CC2=CCC(Cl)C21: -14.8; -4.1
- OCC1C=CC2=CC=CC21 + chlorine (ClCl) = OCC1C=CC2=CC=CC21Cl + hydrogen chloride (Cl): -27.4; -26.6
- OCC1C=CC2=CC=CC21 + methane (C) = CC1C=CC2=CC=CC21 + methanol (CO): 6.6; 4.4
- SC1C=CC2=CC=CC21 + hydrogen ([H][H]) = SC1C=CC2=CCCC21: -27.8; -19.0
- SC1C=CC2=CC=CC21 + chlorine (ClCl) = SC1C=CC2=CC=CC21Cl + hydrogen chloride (Cl): -28.2; -27.6
- SC1C=CC2=CC=CC21 + hydrogen bromide (Br) = SC1C=CC2(Br)CC=CC12: -20.3; -9.4
- SC1C=CC2=CC=CC21 + bromine (BrBr) = SC1C2C=CC=C2C(Br)C1Br: -26.0; -14.8
- SC1C=CC2=CC=CC21 + bromine (BrBr) = SC1C=CC2(Br)C(Br)C=CC12: -30.9; -19.4
- SC1C=CC2=CC=CC21 + hydrogen bromide (Br) = SC1CC(Br)C2=CC=CC21: -14.4; -4.0
- BrC1C2CC12 + chlorine (ClCl) = ClC1(Br)C2CC21 + hydrogen chloride (Cl): -25.8; -25.2
- BrC1C2CC12 + hydrogen ([H][H]) = BrCC1CC1: -45.9; -38.0
- BrC1C2CC12 + hydrogen ([H][H]) = bromocyclobutane (BrC1CCC1): -48.6; -40.0
- BrC1C2CC12 + hydrogen chloride (Cl) = ClC1C2CC12 + hydrogen bromide (Br): 2.1; 2.1
- BrC1C2CC12 + hydrogen ([H][H]) = CC1CC1Br: -44.9; -37.0
- BrC1C2CC12 + ammonia (N) = NC1C2CC12 + hydrogen bromide (Br): 4.5; 5.1
- BrC1C2CC12 + chlorine (ClCl) = ClC12CC1C2Br + hydrogen chloride (Cl): -26.1; -25.8
- C#CC1C2CC12 + hydrogen ([H][H]) = C#CC1CC1C: -48.7; -40.6
- C#CC1C2CC12 + chlorine (ClCl) = C#CC1C2CC12Cl + hydrogen chloride (Cl): -25.9; -25.5
- C#CC1C2CC12 + hydrogen ([H][H]) = C=CC1C2CC12: -40.2; -31.7
- C#CC1C2CC12 + hydrogen ([H][H]) = ethynylcyclobutane (C#CC1CCC1): -48.7; -40.0
- C#CC1C2CC12 + chlorine (ClCl) = C#CC1C2C(Cl)C12 + hydrogen chloride (Cl): -30.3; -29.8
- C#CC1C2CC12 + methane (C) = acetylene (C#C) + CC1C2CC12: 6.2; 6.2
- C#CC1C2CC12 + hydrogen ([H][H]) = propargylcyclopropane (C#CCC1CC1): -46.2; -38.0
- C#CCC1C2C(Cl)C12 + hydrogen ([H][H]) = C#CCCC1CC1Cl: -43.7; -35.4
- C#CCC1C2C(Cl)C12 + methane (C) = acetylene (C#C) + CCC1C2C(Cl)C12: 6.8; 6.7
- C#CCC1C2C(Cl)C12 + hydrogen ([H][H]) = C=CCC1C2C(Cl)C12: -40.1; -31.2
- C#CCC1C2C(Cl)C12 + methane (C) = propyne (C#CC) + CC1C2C(Cl)C12: 1.6; 0.4
- C#CCC1C2C(Cl)C12 + hydrogen ([H][H]) = C#CCC1CC1CCl: -45.7; -37.7
- C#CCC1C2C(Cl)C12 + chlorine (ClCl) = C#CC(Cl)C1C2C(Cl)C12 + hydrogen chloride (Cl): -25.4; -24.9
- C#CCC1C2C(Cl)C12 + chlorine (ClCl) = C#CCC1C2C(Cl)C12Cl + hydrogen chloride (Cl): -25.7; -25.5
- C#CCC1C2C(Cl)C12 = C#CCC1C2=CC21 + hydrogen chloride (Cl): 45.9; 34.7